# Calculated reaction energies (gas phase, 298.15 K, ±3 kJ/mol)

| reaction | heat of reaction (kJ/mol) |
| --- | --- |
| O=S(=O)(O)COc1ccccc1 + nitric acid (O[N+](=O)[O-]) -> O=[N+]([O-])c1ccccc1OCS(=O)(=O)O + water (O) | -119.9 |
| O=S(=O)(O)COc1ccccc1 + chlorine (ClCl) -> O=S(=O)(O)COc1ccc(Cl)cc1 + hydrogen chloride (Cl) | -119.5 |
| O=S(=O)(O)COc1ccccc1 + chlorine (ClCl) -> O=S(=O)(O)C(Cl)Oc1ccccc1 + hydrogen chloride (Cl) | -107.4 |
| O=S(=O)(O)COc1ccccc1 + chlorine (ClCl) -> O=S(=O)(O)COc1cccc(Cl)c1 + hydrogen chloride (Cl) | -120.8 |
| O=S(=O)(O)COc1ccccc1 + nitric acid (O[N+](=O)[O-]) -> O=[N+]([O-])c1cccc(OCS(=O)(=O)O)c1 + water (O) | -122.7 |
| O=S(=O)(O)CS + chlorine (ClCl) -> O=S(=O)(O)C(S)Cl + hydrogen chloride (Cl) | -92.0 |
| O=S(=O)(O)C[SiH3] + chlorine (ClCl) -> O=S(=O)(O)C([SiH3])Cl + hydrogen chloride (Cl) | -95.7 |
| O=S(=O)(O)Cc1ccc(F)cc1 + chlorine (ClCl) -> O=S(=O)(O)Cc1ccc(F)cc1Cl + hydrogen chloride (Cl) | -116.3 |
| O=S(=O)(O)Cc1ccc(F)cc1 + chlorine (ClCl) -> O=S(=O)(O)Cc1ccc(F)c(Cl)c1 + hydrogen chloride (Cl) | -108.9 |
| O=S(=O)(O)Cc1ccc(F)cc1 + chlorine (ClCl) -> O=S(=O)(O)C(Cl)c1ccc(F)cc1 + hydrogen chloride (Cl) | -99.1 |
| O=S(=O)(O)Cc1ccc(F)cc1 + methane (C) -> CS(=O)(=O)O + Cc1ccc(F)cc1 | 13.3 |
| O=S(=O)(O)Cc1ccc(F)cc1 + nitric acid (O[N+](=O)[O-]) -> O=[N+]([O-])c1cc(CS(=O)(=O)O)ccc1F + water (O) | -90.6 |
| O=S(=O)(O)Cc1ccc(F)cc1 + nitric acid (O[N+](=O)[O-]) -> O=[N+]([O-])c1cc(F)ccc1CS(=O)(=O)O + water (O) | -109.3 |
| O=[N+]([O-])CS(=O)(=O)O + chlorine (ClCl) -> O=[N+]([O-])C(Cl)S(=O)(=O)O + hydrogen chloride (Cl) | -83.9 |
| O=[N+]([O-])CS(=O)(=O)O + 3 hydrogen ([H][H]) -> NCS(=O)(=O)O + 2 water (O) | -474.2 |
| O=[N+]([O-])c1ccc(CS(=O)(=O)O)cc1 + chlorine (ClCl) -> O=[N+]([O-])c1ccc(CS(=O)(=O)O)c(Cl)c1 + hydrogen chloride (Cl) | -114.4 |
| O=[N+]([O-])c1ccc(CS(=O)(=O)O)cc1 + 3 hydrogen ([H][H]) -> Nc1ccc(CS(=O)(=O)O)cc1 + 2 water (O) | -466.2 |
| O=[N+]([O-])c1ccc(CS(=O)(=O)O)cc1 + nitric acid (O[N+](=O)[O-]) -> O=[N+]([O-])c1ccc(CS(=O)(=O)O)c([N+](=O)[O-])c1 + water (O) | -103.6 |
| O=[N+]([O-])c1ccc(CS(=O)(=O)O)cc1 + chlorine (ClCl) -> O=[N+]([O-])c1ccc(C(Cl)S(=O)(=O)O)cc1 + hydrogen chloride (Cl) | -97.6 |
| O=[N+]([O-])c1ccc(CS(=O)(=O)O)cc1 + nitric acid (O[N+](=O)[O-]) -> O=[N+]([O-])c1ccc(CS(=O)(=O)O)cc1[N+](=O)[O-] + water (O) | -74.8 |
| O=[N+]([O-])c1ccc(CS(=O)(=O)O)cc1 + chlorine (ClCl) -> O=[N+]([O-])c1ccc(CS(=O)(=O)O)cc1Cl + hydrogen chloride (Cl) | -91.3 |
| O=[N+]([O-])c1ccc(CS(=O)(=O)O)cc1 + methane (C) -> CS(=O)(=O)O + Cc1ccc([N+](=O)[O-])cc1 | 5.8 |
| C#CCCS(C)(=O)=O + hydrogen ([H][H]) -> C=CCCS(C)(=O)=O | -169.6 |
| C#CCCS(C)(=O)=O + chlorine (ClCl) -> C#CC(Cl)CS(C)(=O)=O + hydrogen chloride (Cl) | -103.5 |
| C#CCCS(C)(=O)=O + chlorine (ClCl) -> C#CCCS(=O)(=O)CCl + hydrogen chloride (Cl) | -97.6 |
| C#CCCS(C)(=O)=O + methane (C) -> acetylene (C#C) + CCCS(C)(=O)=O | 25.7 |
| C#CCCS(C)(=O)=O + methane (C) -> propyne (C#CC) + CCS(C)(=O)=O | 4.0 |
| C=CCCS(C)(=O)=O + chlorine (ClCl) -> C=CCCS(=O)(=O)CCl + hydrogen chloride (Cl) | -99.4 |
| C=CCCS(C)(=O)=O + hydrogen chloride (Cl) -> CC(Cl)CCS(C)(=O)=O | -77.5 |
| C=CCCS(C)(=O)=O + hydrogen ([H][H]) -> CCCCS(C)(=O)=O | -127.9 |
| C=CCCS(C)(=O)=O + water (O) -> CC(O)CCS(C)(=O)=O | -61.2 |
| C=CCCS(C)(=O)=O + hydrogen bromide (Br) -> CC(Br)CCS(C)(=O)=O | -85.2 |
| C=CCCS(C)(=O)=O + hydrogen bromide (Br) -> CS(=O)(=O)CCCCBr | -76.0 |
| C=CCCS(C)(=O)=O + bromine (BrBr) -> CS(=O)(=O)CCC(Br)CBr | -124.3 |
| C=CCCS(C)(=O)=O + hydrogen chloride (Cl) -> CS(=O)(=O)CCCCCl | -66.6 |
| CC#CCS(C)(=O)=O + methane (C) -> propyne (C#CC) + CCS(C)(=O)=O | 16.0 |
| CC#CCS(C)(=O)=O + chlorine (ClCl) -> CS(=O)(=O)CC#CCCl + hydrogen chloride (Cl) | -99.3 |
| CC#CCS(C)(=O)=O + chlorine (ClCl) -> CC#CC(Cl)S(C)(=O)=O + hydrogen chloride (Cl) | -96.0 |
| CC#CCS(C)(=O)=O + hydrogen ([H][H]) -> CC=CCS(C)(=O)=O | -172.0 |
| CC(=O)CCS(C)(=O)=O + methane (C) -> 2-butanone (CCC(C)=O) + dimethyl sulfone (CS(C)(=O)=O) | 16.9 |
| CC(=O)CCS(C)(=O)=O + methylamine (CN) -> CN=C(C)CCS(C)(=O)=O + water (O) | -1.8 |
| CC(=O)CCS(C)(=O)=O + hydroxylamine (NO) -> CC(CCS(C)(=O)=O)=NO + water (O) | -41.5 |
| CC(=O)CCS(C)(=O)=O + chlorine (ClCl) -> CS(=O)(=O)CCC(=O)CCl + hydrogen chloride (Cl) | -103.5 |
| CC(=O)CCS(C)(=O)=O + water (O) -> CC(O)(O)CCS(C)(=O)=O | -26.6 |
| CC(=O)CCS(C)(=O)=O + methanol (CO) -> COC(C)(O)CCS(C)(=O)=O | -36.9 |
| CC(=O)CCS(C)(=O)=O + chlorine (ClCl) -> CC(=O)CCS(=O)(=O)CCl + hydrogen chloride (Cl) | -92.9 |
| CC(=O)CCS(C)(=O)=O + hydrogen ([H][H]) -> CC(O)CCS(C)(=O)=O | -59.7 |
| COc1ccc(CS(C)(=O)=O)cc1 + nitric acid (O[N+](=O)[O-]) -> COc1ccc(CS(C)(=O)=O)cc1[N+](=O)[O-] + water (O) | -101.6 |
| COc1ccc(CS(C)(=O)=O)cc1 + chlorine (ClCl) -> COc1ccc(CS(C)(=O)=O)cc1Cl + hydrogen chloride (Cl) | -114.5 |
| COc1ccc(CS(C)(=O)=O)cc1 + nitric acid (O[N+](=O)[O-]) -> COc1ccc(CS(C)(=O)=O)c([N+](=O)[O-])c1 + water (O) | -116.0 |
| COc1ccc(CS(C)(=O)=O)cc1 + chlorine (ClCl) -> CS(=O)(=O)Cc1ccc(OCCl)cc1 + hydrogen chloride (Cl) | -124.8 |
| COc1ccc(CS(C)(=O)=O)cc1 + chlorine (ClCl) -> COc1ccc(C(Cl)S(C)(=O)=O)cc1 + hydrogen chloride (Cl) | -101.5 |
| COc1ccc(CS(C)(=O)=O)cc1 + methane (C) -> COc1ccc(C)cc1 + dimethyl sulfone (CS(C)(=O)=O) | 18.9 |
| COc1ccc(CS(C)(=O)=O)cc1 + chlorine (ClCl) -> COc1ccc(CS(C)(=O)=O)c(Cl)c1 + hydrogen chloride (Cl) | -123.9 |
| CS(=O)(=O)CB(O)O + chlorine (ClCl) -> O=S(=O)(CCl)CB(O)O + hydrogen chloride (Cl) | -95.4 |
| CS(=O)(=O)CB(O)O + chlorine (ClCl) -> CS(=O)(=O)C(Cl)B(O)O + hydrogen chloride (Cl) | -94.3 |